Isomers, calculated (gas phase, 298.15 K)

C3H9NO3Si (±0.4 kcal/mol)

isomer: ΔH relative to the lowest isomer listed (kcal/mol)
COCC[SiH2][N+](=O)[O-]: 86.8
CC[SiH2]OC[N+](=O)[O-]: 63.7
NCOC(=O)OC[SiH3]: 27.7
O=C(O)[C@H]([SiH3])NCO: 24.6
N[C@](O)([SiH3])CC(=O)O: 18.2
NC(=O)C(O)(O)C[SiH3]: 10.9
COCN([SiH3])C(=O)O: 8.5
COC(=O)[SiH2]OCN: 4.9
O=C(O)N([SiH3])CCO: 0.9
NC(=O)[SiH2]OCCO: 0.5
NC(=O)CO[SiH2]CO: 0.0

C12H20O (±0.2 kcal/mol)

C1CC[C@]23CCC[C@@H]2CCO[C@H]3C1: 18.7
C1CC[C@]23CCC[C@@H]2CCO[C@@H]3C1: 7.4
C1CC[C@]23CCC[C@H]2CCO[C@@H]3C1: 2.6
C1CC[C@]23CCC[C@H]2CCO[C@H]3C1: 0.0

C11H9N3OS (±0.3 kcal/mol)

CC(=O)c1ccc(/C=C\c2ncsn2)cn1: 4.9
CC(=O)c1ccc(/C=C/c2ncsn2)cn1: 0.0

C9H18N2 (±0.2 kcal/mol)

CN1CC[C@H]2CCCN[C@H]2C1: 8.0
CN1CC[C@H]2CCCN[C@@H]2C1: 0.0

C6H4N4O (±0.5 kcal/mol)

Oc1cc2ncnnc2cn1: 25.3
N#Cc1cnc(C(N)=O)cn1: 3.8
N#Cc1nccc(C(N)=O)n1: 0.0

C16H17N (±0.3 kcal/mol)

C=CC[C@H]1C=CCC[C@H]1c1ccc(C#N)cc1: 1.9
C=CC[C@H]1C=CCC[C@@H]1c1ccc(C#N)cc1: 0.0

C15H20O2 (±0.3 kcal/mol)

C=C[C@H](COC)OC/C=C\Cc1ccccc1: 1.0
C=C[C@H](COC)OC/C=C/Cc1ccccc1: 0.0

C13H7N5O2 (±0.3 kcal/mol)

O/N=C/c1ncccc1C#Cc1cc2nnoc2cn1: 0.7
O/N=C\c1ncccc1C#Cc1cc2nnoc2cn1: 0.0